Calculated bonds broken and formed (isolated molecules, 298.15 K, bond dissociation enthalpies in kcal/mol, ±0.5 kcal/mol)

CN1CCCCC1=O + hydrogen peroxide (OO) → water (O) + O=C1CCCCN1CO; broken H-C in CN1CCCCC1=O 93.5, O-O in hydrogen peroxide (OO) 50.1; formed H-O in water (O) 118.6, C-O in O=C1CCCCN1CO 92.9; ΔH 143.6 - 211.5 = -67.9 kcal/mol

N#CN1CCCCC1=O + hydrogen bromide (Br) → N#CN1CCC(Br)CC1=O + hydrogen ([H][H]); broken C-H in N#CN1CCCCC1=O 98.9, Br-H in hydrogen bromide (Br) 87.2; formed C-Br in N#CN1CCC(Br)CC1=O 69.4, H-H in hydrogen ([H][H]) 104.1; ΔH 186.1 - 173.5 = 12.6 kcal/mol

NC1CCN(O)C(=O)C1 + methane (C) → CC1CCN(O)C(=O)C1 + ammonia (N); broken C-N in NC1CCN(O)C(=O)C1 86.8, C-H in methane (C) 104.7; formed C-C in CC1CCN(O)C(=O)C1 89.6, N-H in ammonia (N) 107.2; ΔH 191.5 - 196.8 = -5.3 kcal/mol

NN1CCC(F)CC1=O + hydrogen sulfide (S) → NN1CCC(S)CC1=O + hydrogen fluoride (F); broken C-F in NN1CCC(F)CC1=O 114.4, S-H in hydrogen sulfide (S) 90.9; formed C-S in NN1CCC(S)CC1=O 74.0, F-H in hydrogen fluoride (F) 136.3; ΔH 205.3 - 210.3 = -5.0 kcal/mol